Calculated geometry (isolated molecules, Å, at the energy minimum)

33
C16H13NO2S
H 0.097 -0.549 -4.493
C -1.161 -1.571 1.910
C -1.909 -2.418 5.980
H 0.508 0.653 1.038
C -1.646 -1.114 5.574
C 1.652 2.160 -1.770
H 1.252 3.138 -6.321
O 1.187 0.861 -5.095
H 1.911 2.569 0.314
C 0.068 0.030 -0.953
N -0.732 -1.043 -0.549
O 1.819 2.862 -4.343
S -0.636 -0.826 -3.405
C -1.677 -3.168 3.700
C 1.341 1.624 -4.165
H 2.540 4.190 -5.671
C 0.249 0.258 -2.332
H -1.682 -3.963 2.968
H 2.883 2.487 -6.088
C 2.143 3.183 -5.701
H -2.128 -4.458 5.347
C -1.405 -0.831 4.237
H -1.209 0.183 3.919
C 0.662 0.862 -0.011
H -1.633 -0.313 6.300
H 2.271 2.980 -2.097
C 1.449 1.928 -0.422
H -2.099 -2.635 7.022
C -1.415 -1.857 3.285
C -0.949 -1.336 0.742
H -0.886 -1.776 -1.224
C 1.061 1.333 -2.734
C -1.925 -3.442 5.038
SMILES: COC(=O)c1cccc(NC#Cc2ccccc2)c1S

34
C15H14N2O3
H 2.199 0.806 3.389
H -1.921 -0.512 -1.652
O -2.413 1.235 -5.136
C -1.122 0.161 -1.936
C 0.988 1.240 -1.501
C -0.025 0.366 -1.101
C 1.514 -2.365 5.493
H 2.764 -1.461 6.990
C 0.881 1.894 -2.724
N 0.003 -0.361 0.099
C 2.325 -1.360 6.008
H 1.668 2.570 -3.024
C 2.562 -0.225 5.243
O -3.300 -0.215 -3.673
H -0.285 2.204 -4.508
C 1.194 -1.088 3.467
C -2.415 0.543 -3.987
C 0.817 -0.132 1.192
H -4.466 1.272 -5.439
C -3.555 1.002 -5.966
C -1.213 0.817 -3.157
H -0.040 -1.798 2.006
H 0.324 -3.019 3.835
H 1.836 1.406 -0.859
H 1.316 -3.257 6.070
N 0.560 -1.020 2.214
C -0.209 1.694 -3.561
C 2.005 -0.074 3.977
H -3.413 1.631 -6.837
C 0.954 -2.231 4.232
H -0.775 -0.983 0.227
H 3.192 0.563 5.631
H -3.606 -0.045 -6.251
O 1.655 0.743 1.241
SMILES: COC(=O)c1cccc(NC(=O)Nc2ccccc2)c1

37
C14H17NO5
C -0.010 0.712 -1.772
H -2.795 -1.873 2.425
C 0.665 2.087 -3.766
C -1.694 1.511 -3.317
H 1.020 0.645 -1.460
O -0.715 -0.665 0.084
C -1.177 -1.002 3.285
H 0.027 -2.101 4.709
C -0.114 -0.042 1.134
H -1.656 -0.022 3.253
N -2.168 -2.031 3.202
C 1.506 -2.502 1.216
C -0.360 1.416 -2.922
H -3.096 -0.299 -0.810
C 0.050 -0.991 2.296
O 0.412 2.726 -4.757
H 1.910 -0.942 3.552
H 3.865 2.275 -3.613
H 0.974 0.568 3.495
H -3.717 0.964 -2.865
O 0.157 1.127 1.157
H 2.781 3.608 -4.102
O 0.288 -2.318 1.914
H 1.609 -3.568 1.044
H 2.358 -2.147 1.798
C 2.927 2.531 -4.092
C -1.015 0.110 -1.033
H 2.899 2.158 -5.113
C 0.912 -0.517 3.482
H -0.400 -0.495 5.337
C -2.682 0.896 -2.563
H -1.716 -2.923 3.041
H -1.931 2.066 -4.212
H 1.488 -1.986 0.253
C -0.168 -1.065 4.442
C -2.345 0.191 -1.412
O 1.910 1.900 -3.306
SMILES: COC(=O)c1cccc(OC(=O)[C@@]2(OC)CC[C@@H]2N)c1

31
C13H12BrNO4
C 1.506 0.133 -2.130
C -1.324 -2.270 -0.105
H -1.036 -1.466 -2.092
C 2.096 -1.629 -3.140
O 2.929 -1.540 -2.082
C -1.061 1.190 4.838
O -0.644 1.039 -1.517
H -0.067 3.093 -2.864
O -1.412 -1.250 3.982
C -1.153 -0.670 1.684
N 1.232 -0.678 -3.232
H 3.072 -0.125 -0.554
C -1.065 -1.265 -1.031
C -0.898 0.347 0.766
C 0.667 1.347 -1.885
H 1.563 2.600 -3.374
H -0.908 2.260 4.910
C 2.537 -0.402 -1.441
C -0.842 0.032 -0.583
H -0.275 0.652 5.362
O -1.018 0.891 3.439
H -1.501 -3.280 -0.447
Br 1.553 2.394 -0.430
C 0.574 2.247 -3.094
H -0.749 1.364 1.092
H 2.234 -2.467 -3.799
H -1.558 -2.744 1.987
C -1.361 -1.978 1.252
H -2.024 0.908 5.255
H 0.147 1.671 -3.913
C -1.213 -0.403 3.146
SMILES: COC(=O)c1cccc(O[C@@](C)(Br)c2cocn2)c1

23
C8H9NO4S
H 0.823 -2.568 -1.541
H -0.091 0.657 1.114
C 0.202 1.178 -0.950
H 0.862 -2.943 3.382
O 0.477 -3.244 0.828
C 0.732 -0.615 -2.451
O -0.022 -1.513 2.166
H -2.021 3.585 -1.510
C 0.650 -1.512 -1.395
C 0.348 -1.058 -0.111
H -0.859 -3.192 3.052
C 0.282 -2.064 0.984
H 0.582 1.458 -3.037
C 0.508 0.740 -2.233
C -0.095 -2.446 3.250
C 0.125 0.295 0.120
H 0.976 -0.967 -3.442
H -2.089 3.355 0.159
O 0.315 3.184 0.671
O 0.443 3.603 -1.791
H -0.347 -1.857 4.124
N -1.719 3.031 -0.722
S -0.082 2.896 -0.669
SMILES: COC(=O)c1cccc(S(N)(=O)=O)c1

26
C10H9F3O3S
C -2.840 0.320 2.067
C 0.216 -2.102 0.883
F 1.338 -2.240 0.171
O 2.787 0.273 -1.577
O 2.217 0.482 0.583
C 0.482 0.371 -1.011
H -3.643 0.054 2.751
H -1.521 1.570 -3.473
C -0.507 -0.156 -0.180
C -1.864 -0.007 -0.483
C -2.212 0.626 -1.677
H 0.882 1.345 -2.859
H 4.033 -0.518 0.604
C 0.103 0.972 -2.211
H -3.261 0.745 -1.909
S -3.146 -0.629 0.559
H -2.883 1.385 1.859
C 1.947 0.348 -0.717
O -0.169 -0.812 1.000
F 0.438 -2.557 2.102
C 3.614 0.440 0.900
H -1.885 0.053 2.507
H 4.142 1.237 0.384
C -1.236 1.093 -2.547
H 3.670 0.570 1.974
F -0.702 -2.863 0.299
SMILES: COC(=O)c1cccc(SC)c1OC(F)(F)F